# Bond lengths and angles, calculated (isolated molecules, atoms numbered as in the SMILES, hydrogens last)

## C#CC[N@@]1C[C@H]1OC

{"bond": "C1#C2", "length_angstrom": 1.205}
{"bond": "C2-C3", "length_angstrom": 1.464}
{"bond": "C3-N4", "length_angstrom": 1.460}
{"bond": "N4-C5", "length_angstrom": 1.473}
{"bond": "C5-C6", "length_angstrom": 1.469}
{"bond": "C6-O7", "length_angstrom": 1.380}
{"bond": "O7-C8", "length_angstrom": 1.422}
{"bond": "C6-N4", "length_angstrom": 1.464}

{"angle": "C1-C2-C3", "value_degrees": 179.4}
{"angle": "C2-C3-N4", "value_degrees": 111.1}
{"angle": "C3-N4-C5", "value_degrees": 113.9}
{"angle": "C3-N4-C6", "value_degrees": 116.5}
{"angle": "C5-N4-C6", "value_degrees": 60.0}
{"angle": "N4-C5-C6", "value_degrees": 59.7}
{"angle": "C5-C6-O7", "value_degrees": 116.1}
{"angle": "C5-C6-N4", "value_degrees": 60.3}
{"angle": "O7-C6-N4", "value_degrees": 120.7}
{"angle": "C6-O7-C8", "value_degrees": 112.0}

## O=[N+]([O-])[C@@H](O)[C@@H](O)Cc1ccncc1

{"bond": "O1=N2", "length_angstrom": 1.217}
{"bond": "N2-O3", "length_angstrom": 1.226}
{"bond": "N2-C4", "length_angstrom": 1.531}
{"bond": "C4-O5", "length_angstrom": 1.369}
{"bond": "C4-C6", "length_angstrom": 1.533}
{"bond": "C6-O7", "length_angstrom": 1.414}
{"bond": "C6-C8", "length_angstrom": 1.527}
{"bond": "C8-C9", "length_angstrom": 1.505}
{"bond": "C9:C10", "length_angstrom": 1.390}
{"bond": "C10:C11", "length_angstrom": 1.391}
{"bond": "C11:N12", "length_angstrom": 1.334}
{"bond": "N12:C13", "length_angstrom": 1.336}
{"bond": "C13:C14", "length_angstrom": 1.388}
{"bond": "C14:C9", "length_angstrom": 1.394}

{"angle": "O1-N2-O3", "value_degrees": 125.3}
{"angle": "O1-N2-C4", "value_degrees": 118.0}
{"angle": "O3-N2-C4", "value_degrees": 116.6}
{"angle": "N2-C4-O5", "value_degrees": 109.6}
{"angle": "N2-C4-C6", "value_degrees": 107.3}
{"angle": "O5-C4-C6", "value_degrees": 111.8}
{"angle": "C4-C6-O7", "value_degrees": 109.3}
{"angle": "C4-C6-C8", "value_degrees": 114.4}
{"angle": "O7-C6-C8", "value_degrees": 112.6}
{"angle": "C6-C8-C9", "value_degrees": 112.3}
{"angle": "C8-C9-C10", "value_degrees": 122.2}
{"angle": "C8-C9-C14", "value_degrees": 120.6}
{"angle": "C10-C9-C14", "value_degrees": 117.2}
{"angle": "C9-C10-C11", "value_degrees": 119.1}

## NC/N=C\OC(F)(F)F

{"bond": "N1-C2", "length_angstrom": 1.437}
{"bond": "C2-N3", "length_angstrom": 1.468}
{"bond": "N3=C4", "length_angstrom": 1.249}
{"bond": "C4-O5", "length_angstrom": 1.396}
{"bond": "O5-C6", "length_angstrom": 1.353}
{"bond": "C6-F7", "length_angstrom": 1.332}
{"bond": "C6-F8", "length_angstrom": 1.315}
{"bond": "C6-F9", "length_angstrom": 1.332}

{"angle": "N1-C2-N3", "value_degrees": 113.5}
{"angle": "C2-N3-C4", "value_degrees": 118.8}
{"angle": "N3-C4-O5", "value_degrees": 121.8}
{"angle": "C4-O5-C6", "value_degrees": 115.9}
{"angle": "O5-C6-F7", "value_degrees": 111.9}
{"angle": "O5-C6-F8", "value_degrees": 108.1}
{"angle": "O5-C6-F9", "value_degrees": 111.9}
{"angle": "F7-C6-F8", "value_degrees": 108.9}
{"angle": "F7-C6-F9", "value_degrees": 107.2}
{"angle": "F8-C6-F9", "value_degrees": 108.9}

## CCC(=O)NCOC

{"bond": "C1-C2", "length_angstrom": 1.518}
{"bond": "C2-C3", "length_angstrom": 1.516}
{"bond": "C3=O4", "length_angstrom": 1.216}
{"bond": "C3-N5", "length_angstrom": 1.367}
{"bond": "N5-C6", "length_angstrom": 1.439}
{"bond": "C6-O7", "length_angstrom": 1.403}
{"bond": "O7-C8", "length_angstrom": 1.416}

{"angle": "C1-C2-C3", "value_degrees": 112.2}
{"angle": "C2-C3-O4", "value_degrees": 122.9}
{"angle": "C2-C3-N5", "value_degrees": 114.5}
{"angle": "O4-C3-N5", "value_degrees": 122.6}
{"angle": "C3-N5-C6", "value_degrees": 122.9}
{"angle": "N5-C6-O7", "value_degrees": 113.6}
{"angle": "C6-O7-C8", "value_degrees": 112.6}